Heats of reaction, calculated (gas phase, 298.15 K, from a machine-learned potential, ±0.03 eV)

reaction	ΔH (eV)
O=NC(CCCl)C(=O)O + chlorine (ClCl) = O=NC(Cl)(CCCl)C(=O)O + hydrogen chloride (Cl)	-1.112
O=NC(CCCl)C(=O)O + methane (C) = CC(N=O)C(=O)O + chloroethane (CCCl)	0.079
O=NC(CCCl)C(=O)O + water (O) = O=NC(CCO)C(=O)O + hydrogen chloride (Cl)	0.233
O=NC(CCCl)C(=O)O + methanol (CO) = COC(=O)C(CCCl)N=O + water (O)	-0.263
O=C1CC(O)CN1C1CC1 = O=C1C=CCN1C1CC1 + water (O)	0.330
O=C1CC(O)CN1C1CC1 + chlorine (ClCl) = O=C1CC(O)CN1C1(Cl)CC1 + hydrogen chloride (Cl)	-1.327
O=C1CC(O)CN1C1CC1 + hydrogen ([H][H]) = CCCN1CC(O)CC1=O	-1.639
O=C1CC(O)CN1C1CC1 = O=C1CC=CN1C1CC1 + water (O)	0.350
CCCNC(=O)CF + water (O) = CCCN + O=C(O)CF	0.483
CCCNC(=O)CF + chlorine (ClCl) = CCC(Cl)NC(=O)CF + hydrogen chloride (Cl)	-1.353
CCCNC(=O)CF + methane (C) = CCCNC(C)=O + fluoromethane (CF)	0.209
CCCNC(=O)CF + methane (C) = ethane (CC) + CCNC(=O)CF	0.122
Oc1cc(C2CC2)ccn1 + chlorine (ClCl) = Oc1cc(C2CC2)c(Cl)cn1 + hydrogen chloride (Cl)	-1.180
Oc1cc(C2CC2)ccn1 + hydrogen ([H][H]) = CCCc1ccnc(O)c1	-1.533
Oc1cc(C2CC2)ccn1 + chlorine (ClCl) = Oc1cc(C2CC2Cl)ccn1 + hydrogen chloride (Cl)	-1.195
Oc1cc(C2CC2)ccn1 + hydrogen ([H][H]) = CC(C)c1ccnc(O)c1	-1.575
CSCNC(=O)OCCl + chlorine (ClCl) = CSCNC(=O)OC(Cl)Cl + hydrogen chloride (Cl)	-1.094
CSCNC(=O)OCCl + hydrogen peroxide (OO) = CS(=O)CNC(=O)OCCl + water (O)	-2.264
CSCNC(=O)OCCl + chlorine (ClCl) = O=C(NCSCCl)OCCl + hydrogen chloride (Cl)	-1.036
CSCNC(=O)OCCl + water (O) = CSCNC(=O)OCO + hydrogen chloride (Cl)	-0.110
CCc1ccc2c(C(F)(F)F)c[nH]c2c1 + nitric acid (O[N+](=O)[O-]) = CCc1cc([N+](=O)[O-])c2c(C(F)(F)F)c[nH]c2c1 + water (O)	-1.090
CCc1ccc2c(C(F)(F)F)c[nH]c2c1 + chlorine (ClCl) = CCc1cc2[nH]cc(C(F)(F)F)c2cc1Cl + hydrogen chloride (Cl)	-1.264
CCc1ccc2c(C(F)(F)F)c[nH]c2c1 + chlorine (ClCl) = CC(Cl)c1ccc2c(C(F)(F)F)c[nH]c2c1 + hydrogen chloride (Cl)	-1.305
CCc1ccc2c(C(F)(F)F)c[nH]c2c1 + nitric acid (O[N+](=O)[O-]) = CCc1ccc2c(C(F)(F)F)c([N+](=O)[O-])[nH]c2c1 + water (O)	-1.027
CC(=O)C1CCCC(C(=O)O)N1 + hydrogen ([H][H]) = CC(O)C1CCCC(C(=O)O)N1	-0.617
CC(=O)C1CCCC(C(=O)O)N1 + methanol (CO) = COC(=O)C1CCCC(C(C)=O)N1 + water (O)	-0.158
CC(=O)C1CCCC(C(=O)O)N1 + hydroxylamine (NO) = CC(=NO)C1CCCC(C(=O)O)N1 + water (O)	-0.452
CC(=O)C1CCCC(C(=O)O)N1 + water (O) = CC(O)(O)C1CCCC(C(=O)O)N1	-0.349
CC(=O)CC(O)c1ccc(C(F)(F)F)cc1 + chlorine (ClCl) = O=C(CCl)CC(O)c1ccc(C(F)(F)F)cc1 + hydrogen chloride (Cl)	-1.037
CC(=O)CC(O)c1ccc(C(F)(F)F)cc1 + nitric acid (O[N+](=O)[O-]) = CC(=O)CC(O)c1ccc(C(F)(F)F)cc1[N+](=O)[O-] + water (O)	-1.169
CC(=O)CC(O)c1ccc(C(F)(F)F)cc1 + methanol (CO) = COC(C)(O)CC(O)c1ccc(C(F)(F)F)cc1	-0.361
CC(=O)CC(O)c1ccc(C(F)(F)F)cc1 + water (O) = CC(O)(O)CC(O)c1ccc(C(F)(F)F)cc1	-0.245